**Heats of reaction, computed (gas phase, 298.15 K, ±0.019 to 0.04 eV)**

reaction	type	heat of reaction (eV)
CS(=O)(=O)C1C=CNC=C1 + BrBr = CS(=O)(=O)C1C=CNC(Br)C1Br	addition of bromine to the C=C bond	-0.855
CS(=O)(=O)C1C=CNC=C1 + Cl = CS(=O)(=O)C1C=CNCC1Cl	addition of hydrogen chloride to the C=C bond	-0.229
CS(=O)(=O)C1C=CNC=C1 + Br = CS(=O)(=O)C1C=CNC(Br)C1	addition of hydrogen bromide to the C=C bond	-0.519
CS(=O)(=O)C1C=CNC=C1 + Cl = CS(=O)(=O)C1C=CNC(Cl)C1	addition of hydrogen chloride to the C=C bond	-0.424
NC(O)(F)CCl + C = CCCl + NC(O)F	exchange of groups with methane	0.277
NC(O)(F)CCl = NC(F)=CCl + O	loss of water	0.991
NC(O)(F)CCl + O = NC(O)(F)CO + Cl	exchange of chlorine for hydroxyl	0.120
NC(O)(F)CCl + ClCl = NC(O)(F)C(Cl)Cl + Cl	chlorination of a saturated carbon	-1.093
FCOCc1nnon1 + C = COCF + Cc1nnon1	exchange of groups with methane	-0.014
FCOCc1nnon1 + ClCl = FCOC(Cl)c1nnon1 + Cl	chlorination of a saturated carbon	-1.180
FCOCc1nnon1 + ClCl = FC(Cl)OCc1nnon1 + Cl	chlorination of a saturated carbon	-1.333
CC(=O)Nc1ccc(Cc2ccccc2)s1 + O[N+](=O)[O-] = CC(=O)Nc1cc([N+](=O)[O-])c(Cc2ccccc2)s1 + O	nitration of the aromatic ring with nitric acid	-1.318
CC(=O)Nc1ccc(Cc2ccccc2)s1 + C = CC(=O)Nc1ccc(C)s1 + Cc1ccccc1	exchange of groups with methane	0.116
CC(=O)Nc1ccc(Cc2ccccc2)s1 + ClCl = CC(=O)Nc1ccc(Cc2ccc(Cl)cc2)s1 + Cl	chlorination of the aromatic ring	-1.276
CC(=O)Nc1ccc(Cc2ccccc2)s1 + ClCl = CC(=O)Nc1ccc(C(Cl)c2ccccc2)s1 + Cl	chlorination of a saturated carbon	-1.213